**Tautomeric equilibria (calculated, isolated molecules, 298.15 K, ±1.4 to 4 kJ/mol)**

tautomer A: tautomer B | ΔH (A to B) (kJ/mol) | ΔG (A to B) (kJ/mol) | B at equilibrium (%)
- COc1[nH]ncc1C(N)=O: COc1n[nH]cc1C(=N)O | 24 | 27 | <1
- COc1[nH]ncc1C(N)=O: COC1=NN=CC1C(=N)O | 115 | 118 | <1
- COc1[nH]ncc1C(N)=O: COc1[nH]ncc1C(=N)O | 50 | 52 | <1
- COc1[nH]ncc1C(N)=O: COC1=NN=CC1C(N)=O | 62 | 64 | <1
- NCNC(=O)CCl: NCNC(O)=CCl | 97 | 101 | <1
- NCNC(=O)CCl: NCN=C(O)CCl | 58 | 60 | <1
- CC1CC(Cc2cscc2NC(=O)C2CCC(CCO)CC2)S1: CC1CC(Cc2cscc2NC(O)=C2CCC(CCO)CC2)S1 | 107 | 103 | <1
- CC1CC(Cc2cscc2NC(=O)C2CCC(CCO)CC2)S1: CC1CC(Cc2cscc2N=C(O)C2CCC(CCO)CC2)S1 | 56 | 52 | <1
- CC(=O)c1cccc(-c2ccccc2)n1: C=C(O)c1cccc(-c2ccccc2)n1 | 35 | 38 | <1
- CC(=O)NC1C(=O)NC(=O)C1C(F)(F)F: C=C(O)NC1C(=O)N=C(O)C1C(F)(F)F | 178 | 182 | <1
- CC(=O)NC1C(=O)NC(=O)C1C(F)(F)F: CC(O)=NC1C(O)=NC(=O)C1C(F)(F)F | 126 | 129 | <1
- CC(=O)NC1C(=O)NC(=O)C1C(F)(F)F: CC(O)=NC1C(=O)N=C(O)C1C(F)(F)F | 108 | 113 | <1
- CC(=O)NC1C(=O)NC(=O)C1C(F)(F)F: CC(=O)NC1C(O)=NC(=O)C1C(F)(F)F | 65 | 68 | <1
- C=CC1CC(=O)N(OC(C)=O)C1: C=CC1CC(=O)N(OC(=C)O)C1 | 89 | 95 | <1
- C=CC1CC(=O)N(OC(C)=O)C1: C=CC1C=C(O)N(OC(C)=O)C1 | 78 | 82 | <1
- C=CC1CC(=O)N(OC(C)=O)C1: C=CC1C=C(O)N(OC(=C)O)C1 | 181 | 186 | <1
- CCc1ccc(O)cc1: CCC1=CCC(=O)C=C1 | 72 | 70 | <1
- CC(=O)C1CCOC1: CC(O)=C1CCOC1 | 40 | 41 | <1
- CC(=O)C1CCOC1: C=C(O)C1CCOC1 | 47 | 50 | <1
- CC(=O)CC1CCC1=O: CC(=O)CC1CC=C1O | 47 | 50 | <1
- CC(=O)CC1CCC1=O: CC(O)=CC1CC=C1O | 104 | 107 | <1
- CC(=O)CC1CCC1=O: CC(O)=CC1=C(O)CC1 | 76 | 78 | <1
- CC(=O)CC1CCC1=O: CC(O)=CC1CCC1=O | 34 | 36 | <1
- Cc1ccc(CC(=O)S)cc1: Cc1ccc(C=C(O)S)cc1 | 60 | 60 | <1
- Cc1ccc(CC(=O)S)cc1: Cc1ccc(CC(O)=S)cc1 | 17 | 19 | <1
- C#Cc1cncc(O)c1: C#CC1=CN=CC(=O)C1 | 84 | 80 | <1
- CC(=O)NC(=O)CCc1ccccc1: CC(=O)NC(O)=CCc1ccccc1 | 69 | 66 | <1
- CC(=O)NC(=O)CCc1ccccc1: CC(O)=NC(O)=CCc1ccccc1 | 117 | 117 | <1
- CC(=O)NC(=O)CCc1ccccc1: CC(=O)N=C(O)CCc1ccccc1 | 36 | 36 | <1
- CC(=O)NC(=O)CCc1ccccc1: CC(O)=NC(=O)CCc1ccccc1 | 35 | 35 | <1